# Computed bond lengths and angles (gas phase, atoms numbered as in the SMILES, hydrogens last)

## C[C@H](/C=N\O)CCN(C(=O)c1nnno1)c1nnns1

bond,length (Å)
C1-C2,1.532
C2-C3,1.506
C3=N4,1.278
N4-O5,1.402
C2-C6,1.533
C6-C7,1.522
C7-N8,1.480
N8-C9,1.367
C9=O10,1.217
C9-C11,1.496
C11:N12,1.295
N12:N13,1.380
N13:N14,1.249
N14:O15,1.413
N8-C16,1.386
C16:N17,1.311
N17:N18,1.357
N18:N19,1.277
N19:S20,1.675
O15:C11,1.321
S20:C16,1.707

angle,value (degrees)
C1-C2-C3,110.0
C1-C2-C6,110.1
C3-C2-C6,115.9
C2-C3-N4,130.0
C3-N4-O5,112.3
C2-C6-C7,115.4
C6-C7-N8,113.4
C7-N8-C9,125.7
C7-N8-C16,117.5
C9-N8-C16,116.7
N8-C9-O10,122.9
N8-C9-C11,119.1
O10-C9-C11,117.9
C9-C11-N12,129.8

## C[C@H](Oc1nc([C@H](C)c2nnco2)ns1)O[C@@H](C)/C=N\O

bond,length (Å)
C1-C2,1.502
C2-O3,1.464
O3-C4,1.324
C4:N5,1.304
N5:C6,1.367
C6-C7,1.506
C7-C8,1.528
C7-C9,1.490
C9:N10,1.291
N10:N11,1.398
N11:C12,1.284
C12:O13,1.354
C6:N14,1.308
N14:S15,1.658
C2-O16,1.379
O16-C17,1.436
C17-C18,1.515
C17-C19,1.502
C19=N20,1.277
N20-O21,1.394
S15:C4,1.723
O13:C9,1.351

angle,value (degrees)
C1-C2-O3,105.4
C1-C2-O16,108.8
O3-C2-O16,110.7
C2-O3-C4,117.3
O3-C4-N5,126.7
O3-C4-S15,120.5
N5-C4-S15,112.7
C4-N5-C6,107.6
N5-C6-C7,118.8
N5-C6-N14,120.4
C7-C6-N14,120.8
C6-C7-C8,111.2
C6-C7-C9,109.6
C8-C7-C9,112.6

## C[C@H](/C=N\O)OC1CC1

bond,length (Å)
C1-C2,1.516
C2-C3,1.504
C3=N4,1.274
N4-O5,1.407
C2-O6,1.421
O6-C7,1.396
C7-C8,1.485
C8-C9,1.513
C9-C7,1.499

angle,value (degrees)
C1-C2-C3,111.0
C1-C2-O6,107.6
C3-C2-O6,109.6
C2-C3-N4,127.0
C3-N4-O5,110.8
C2-O6-C7,112.4
O6-C7-C8,115.8
O6-C7-C9,118.0
C8-C7-C9,60.9
C7-C8-C9,60.0
C8-C9-C7,59.1

## C[C@H](/C=N/O)O[C@@H]1CC[C@H](NO)C[C@H]1C=O

bond,length (Å)
C1-C2,1.522
C2-C3,1.503
C3=N4,1.270
N4-O5,1.405
C2-O6,1.410
O6-C7,1.426
C7-C8,1.525
C8-C9,1.526
C9-C10,1.521
C10-N11,1.459
N11-O12,1.441
C10-C13,1.520
C13-C14,1.531
C14-C15,1.508
C15=O16,1.208
C14-C7,1.522

angle,value (degrees)
C1-C2-C3,109.8
C1-C2-O6,108.4
C3-C2-O6,113.0
C2-C3-N4,121.8
C3-N4-O5,110.2
C2-O6-C7,114.6
O6-C7-C8,112.5
O6-C7-C14,105.6
C8-C7-C14,111.7
C7-C8-C9,112.2
C8-C9-C10,110.7
C9-C10-N11,108.3
C9-C10-C13,109.9
N11-C10-C13,109.9